# Isomers, computed (isolated molecules, 298.15 K)

## C8H12F3N (±0.01 eV)

isomer: ΔH relative to the lowest isomer listed (eV)
- C/N=C(\CC1CCC1)C(F)(F)F: 0.000
- C/N=C(/CC1CCC1)C(F)(F)F: 0.035

## C8H13F3O2Si (±0.03 eV)

- C[Si](C)(C)CC(=O)C(=O)CC(F)(F)F: 0.000
- C[Si](C)(C)/C=C/[C@@H](C=O)OC(F)(F)F: 0.962

## C11H15NO (±0.01 eV)

- Cc1ccc([C@@H]2O[C@H]2N(C)C)cc1: 0.000
- Cc1ccc([C@@H]2O[C@@H]2N(C)C)cc1: 0.038

## C10H18N2O2 (±0.01 eV)

- NN[C@@]12CCC[C@@H]1C[C@@H](C(=O)O)CC2: 0.000
- NN[C@@]12CCC[C@@H]1C[C@H](C(=O)O)CC2: 0.010
- NN[C@@]12CCC[C@H]1C[C@@H](C(=O)O)CC2: 0.067
- NN[C@@]12CCC[C@H]1C[C@H](C(=O)O)CC2: 0.070

## C4H13NOSSi (±0.016 eV)

- C[S@@](=O)[C@H](CN)C[SiH3]: 0.000
- C[S@@](=O)C[C@H]([SiH3])CN: 0.043

## C7H9ClN2 (±0.009 eV)

- C=C[C@@H](CC#N)N/C=C\Cl: 0.000
- C=C[C@@H](CC#N)N/C=C/Cl: 0.124